Computed vibrations (gas phase, harmonic)

NC(=O)[C@H]1N[C@@H]1Br, C3H5BrN2O

Vibrational wavenumbers, cm⁻¹: 75, 130, 189, 193, 249, 366, 434, 552, 626, 658, 787, 848, 911, 940, 1037, 1080, 1102, 1159, 1199, 1281, 1308, 1358, 1455, 1631, 1762, 3178, 3200, 3462, 3613, 3753
Zero-point energy: 230 kJ/mol
Entropy at 298.15 K (vibrations below 60 cm^-1 counted as 60): 367.3 J/(mol K)
Rotational constants (GHz): 5.111, 0.765, 0.715

COC(=O)c1cnc2nccnc2c1, C9H7N3O2

Vibrational wavenumbers, cm⁻¹: 44, 72, 125, 142, 160, 176, 272, 305, 316, 393, 420, 492, 502, 514, 562, 602, 636, 656, 779, 782, 815, 840, 886, 939, 961, 974, 988, 1000, 1013, 1046, 1125, 1183, 1187, 1209, 1226, 1277, 1309, 1345, 1378, 1401, 1438, 1481, 1491, 1497, 1508, 1511, 1602, 1611, 1657, 1784, 3069, 3153, 3167, 3184, 3185, 3191, 3221
Zero-point energy: 406 kJ/mol
Entropy at 298.15 K (vibrations below 60 cm^-1 counted as 60): 436.7 J/(mol K)
Rotational constants (GHz): 2.007, 0.394, 0.330

C1CC(O[C@H]2CCC[C@H]3CNCC[C@H]32)C1, C13H23NO

Vibrational wavenumbers, cm⁻¹: 33, 53, 94, 131, 155, 167, 193, 228, 288, 295, 326, 335, 373, 402, 457, 469, 486, 507, 577, 616, 640, 652, 770, 778, 796, 814, 853, 859, 895, 910, 914, 922, 930, 947, 957, 969, 993, 1010, 1034, 1054, 1065, 1072, 1080, 1093, 1117, 1150, 1154, 1162, 1182, 1184, 1193, 1200, 1216, 1235, 1247, 1250, 1254, 1264, 1274, 1277, 1302, 1309, 1314, 1335, 1340, 1345, 1354, 1369, 1378, 1382, 1391, 1410, 1418, 1425, 1428, 1478, 1483, 1486, 1491, 1496, 1500, 1501, 1511, 1513, 1518, 2921, 2926, 2958, 2991, 3004, 3011, 3016, 3036, 3045, 3055, 3061, 3069, 3073, 3075, 3076, 3082, 3088, 3094, 3104, 3121, 3131, 3143, 3540
Zero-point energy: 919 kJ/mol
Entropy at 298.15 K (vibrations below 60 cm^-1 counted as 60): 479.7 J/(mol K)
Rotational constants (GHz): 1.028, 0.372, 0.318

C1CC(O[C@H]2CCC[C@H]3CNCC[C@@H]32)C1, C13H23NO

Vibrational wavenumbers, cm⁻¹: 26, 54, 79, 113, 133, 167, 194, 233, 276, 295, 320, 346, 360, 402, 423, 469, 482, 499, 523, 566, 606, 646, 775, 788, 791, 814, 858, 861, 872, 911, 915, 930, 934, 946, 952, 988, 1009, 1012, 1024, 1047, 1070, 1079, 1091, 1106, 1125, 1150, 1158, 1163, 1171, 1179, 1194, 1198, 1208, 1239, 1249, 1252, 1260, 1261, 1276, 1286, 1295, 1302, 1312, 1327, 1342, 1351, 1364, 1377, 1378, 1383, 1387, 1394, 1401, 1408, 1426, 1476, 1481, 1487, 1490, 1492, 1494, 1498, 1500, 1504, 1518, 2941, 2968, 2987, 2998, 3006, 3009, 3014, 3020, 3024, 3031, 3063, 3064, 3071, 3073, 3075, 3077, 3087, 3092, 3092, 3122, 3130, 3142, 3503
Zero-point energy: 917 kJ/mol
Entropy at 298.15 K (vibrations below 60 cm^-1 counted as 60): 486.0 J/(mol K)
Rotational constants (GHz): 1.126, 0.340, 0.271

C1CC(O[C@H]2CCC[C@@H]3CNCC[C@H]32)C1, C13H23NO

Vibrational wavenumbers, cm⁻¹: 23, 59, 68, 122, 152, 162, 217, 244, 260, 315, 325, 355, 369, 404, 424, 462, 480, 496, 548, 580, 628, 709, 780, 791, 796, 822, 852, 854, 882, 908, 916, 920, 931, 946, 953, 981, 994, 1013, 1039, 1043, 1069, 1073, 1079, 1101, 1130, 1138, 1152, 1174, 1182, 1184, 1194, 1198, 1202, 1217, 1249, 1251, 1260, 1272, 1275, 1284, 1289, 1301, 1304, 1329, 1340, 1352, 1360, 1363, 1376, 1386, 1395, 1404, 1407, 1427, 1432, 1477, 1484, 1485, 1489, 1491, 1492, 1500, 1504, 1512, 1518, 2910, 2922, 2965, 2977, 2999, 3002, 3028, 3034, 3037, 3040, 3060, 3062, 3069, 3070, 3074, 3079, 3083, 3089, 3100, 3122, 3128, 3141, 3536
Zero-point energy: 918 kJ/mol
Entropy at 298.15 K (vibrations below 60 cm^-1 counted as 60): 482.6 J/(mol K)
Rotational constants (GHz): 1.065, 0.374, 0.315

NC[C@H]1CCCCc2cc(C(F)(F)F)ncc2C1, C13H17F3N2

Vibrational wavenumbers, cm⁻¹: 24, 41, 67, 107, 115, 142, 151, 192, 206, 228, 232, 260, 300, 319, 341, 364, 396, 419, 442, 453, 460, 496, 522, 567, 582, 593, 661, 708, 742, 758, 772, 807, 826, 841, 871, 893, 898, 923, 931, 961, 975, 991, 1031, 1051, 1059, 1101, 1108, 1117, 1132, 1138, 1187, 1198, 1202, 1208, 1211, 1240, 1251, 1274, 1284, 1306, 1328, 1331, 1334, 1352, 1354, 1368, 1379, 1390, 1392, 1407, 1431, 1443, 1487, 1492, 1497, 1507, 1514, 1517, 1529, 1613, 1650, 1661, 2971, 2994, 3015, 3024, 3026, 3039, 3046, 3066, 3068, 3073, 3086, 3098, 3106, 3158, 3206, 3506, 3593
Zero-point energy: 764 kJ/mol
Entropy at 298.15 K (vibrations below 60 cm^-1 counted as 60): 531.6 J/(mol K)
Rotational constants (GHz): 0.705, 0.239, 0.205